## Conformers of CO[C@@]1(N)CC[C@H](C(N)=O)[C@H](C#Cc2nnno2)OC1 (calculated, isolated molecules, atoms numbered as in the SMILES, hydrogens last, ±0.4 kJ/mol)

conformer	shape	ΔE (kJ/mol)
1	C1-O2-C3-N4 -53°; O2-C3-N4-H24 168°; C6-C7-C8-N9 -105°; C7-C8-N9-H31 -180°; hydrogen bond N9-H···O19 1.98 Å	0.0
2	C1-O2-C3-N4 -58°; O2-C3-N4-H24 -50°; C6-C7-C8-N9 -73°; C7-C8-N9-H31 -176°; hydrogen bond N9-H···O19 2.18 Å	0.2
3	C1-O2-C3-N4 -64°; O2-C3-N4-H24 -63°; C6-C7-C8-N9 -16°; C7-C8-N9-H31 -169°	2.9
4	C1-O2-C3-N4 -170°; O2-C3-N4-H24 -48°; C6-C7-C8-N9 -100°; C7-C8-N9-H31 175°; hydrogen bond N9-H···O19 2.08 Å	2.9
5	C1-O2-C3-N4 46°; O2-C3-N4-H24 52°; C6-C7-C8-N9 -100°; C7-C8-N9-H31 0°; hydrogen bond N9-H···O19 1.98 Å	3.9